Reaction thermochemistry (calculated, gas phase, 298.15 K, ±1 kcal/mol)

reaction: type, heat of reaction (kcal/mol), Gibbs energy of reaction (kcal/mol), log10 K
CN(C)c1cccc(C=CCc2ccccc2)c1 + C = C=Cc1cccc(N(C)C)c1 + CCc1ccccc1: exchange of groups with methane, 5.4, 2.1, -1.5
CN(C)c1cccc(C=CCc2ccccc2)c1 + O = CN(C)c1cccc(C(O)CCc2ccccc2)c1: addition of water to the C=C bond, -8.9, 2.7, -2.0
CN(C)c1cccc(C=CCc2ccccc2)c1 + ClCl = CN(CCl)c1cccc(C=CCc2ccccc2)c1 + Cl: chlorination of a saturated carbon, -33.5, -32.7, 24.0
CN(C)c1cccc(C=CCc2ccccc2)c1 + ClCl = CN(C)c1cccc(C=CCc2ccc(Cl)cc2)c1 + Cl: chlorination of the aromatic ring, -29.4, -28.8, 21.1